Proton affinities of [N-]=[N+]=NC=CC(N)=O (computed, gas phase, 298.15 K, machine-learned potential, ±0.5 kcal/mol)

ion formed	atom	proton affinity (kcal/mol)
[N-]=[N+]=NC=CC(N)=[OH+]	O	217.0